Conformers of NN[C@@H]1CCC[C@@]2(C(=O)OC3CCCCC3)CCC[C@H]12, computed (gas phase, atoms numbered as in the SMILES, hydrogens last, ±0.1 kcal/mol)

conformer	shape	ΔE (kcal/mol)
1	H21-N1-N2-C3 -29°; N1-N2-C3-C4 -73°; C6-C7-C8-O9 14°; C7-C8-O10-C11 179°; C8-O10-C11-C12 -154°; N2 on C3 axial; C8 on C7 axial; C17 on C7 equatorial; C19 on C20 equatorial; O10 on C11 equatorial	0.00
2	H21-N1-N2-C3 -31°; N1-N2-C3-C4 -75°; C6-C7-C8-O9 -172°; C7-C8-O10-C11 180°; C8-O10-C11-C12 62°; N2 on C3 axial; C8 on C7 axial; C17 on C7 equatorial; C19 on C20 equatorial; O10 on C11 equatorial	2.76
3	H21-N1-N2-C3 65°; N1-N2-C3-C4 -77°; C6-C7-C8-O9 14°; C7-C8-O10-C11 -179°; C8-O10-C11-C12 -154°; N2 on C3 axial; C8 on C7 axial; C17 on C7 equatorial; C19 on C20 equatorial; O10 on C11 equatorial	3.56
4	H21-N1-N2-C3 -33°; N1-N2-C3-C4 -169°; C6-C7-C8-O9 172°; C7-C8-O10-C11 180°; C8-O10-C11-C12 -156°; N2 on C3 axial; C8 on C7 axial; C17 on C7 equatorial; C19 on C20 equatorial; O10 on C11 equatorial	3.58
5	H21-N1-N2-C3 30°; N1-N2-C3-C4 -150°; C6-C7-C8-O9 162°; C7-C8-O10-C11 180°; C8-O10-C11-C12 87°	5.81